Calculated vibrations of CN(c1cncnc1)c1ccc(/C=C\[C@]2(C)CC[C@@H]2CN)cc1Cl, C19H23ClN4 (gas phase, harmonic)

Vibrational wavenumbers, cm⁻¹: 12, 27, 31, 41, 50, 62, 101, 115, 122, 141, 146, 174, 185, 200, 219, 234, 243, 251, 262, 290, 300, 312, 338, 342, 379, 401, 413, 426, 445, 457, 480, 493, 533, 545, 582, 594, 629, 635, 685, 722, 731, 740, 747, 763, 782, 836, 844, 846, 876, 896, 898, 910, 915, 929, 940, 957, 968, 977, 979, 985, 994, 1006, 1044, 1047, 1068, 1086, 1101, 1126, 1144, 1149, 1156, 1162, 1175, 1177, 1199, 1214, 1217, 1220, 1222, 1234, 1265, 1269, 1273, 1282, 1298, 1306, 1320, 1328, 1367, 1374, 1388, 1408, 1419, 1436, 1438, 1459, 1471, 1477, 1479, 1497, 1497, 1500, 1502, 1517, 1518, 1540, 1588, 1599, 1623, 1648, 1659, 1690, 2971, 2998, 3026, 3060, 3062, 3068, 3074, 3092, 3103, 3106, 3113, 3120, 3130, 3150, 3151, 3170, 3179, 3191, 3194, 3201, 3210, 3504, 3588
Zero-point energy: 10.649 eV
Entropy at 298.15 K (vibrations below 60 cm^-1 counted as 60): 662.7 J/(mol K)
Rotational constants (GHz): 0.364, 0.117, 0.103